Vibrations of O=C(/C=C/S)CC1CCC1, C8H12OS, calculated (isolated molecules, harmonic)

Frequencies (harmonic, cm-1): 31, 65, 80, 105, 155, 175, 198, 266, 327, 340, 365, 428, 551, 621, 693, 769, 800, 801, 810, 893, 901, 915, 938, 966, 982, 988, 1004, 1049, 1101, 1125, 1154, 1204, 1220, 1254, 1258, 1266, 1270, 1280, 1295, 1316, 1358, 1415, 1454, 1484, 1491, 1518, 1624, 1743, 2699, 3008, 3044, 3048, 3050, 3068, 3076, 3111, 3125, 3138, 3170, 3176
Zero-point energy: 114.0 kcal/mol
Entropy at 298.15 K (vibrations below 60 cm^-1 counted as 60): 437.9 J/(mol K)
Rotational constants (GHz): 4.605, 0.364, 0.351